Electron affinities of radicals (computed, isolated molecules, 298.15 K, from a machine-learned potential, ±0.5 kcal/mol)

| radical | anion | electron affinity (kcal/mol) |
| --- | --- | --- |
| C#CC1COC(=O)[C]1C=C | C#CC1COC(=O)[C-]1C=C | 48.1 |
| [C]#CC1COC(=O)C1C=C | [C-]#CC1COC(=O)C1C=C | 81.5 |